## Isomers, computed (isolated molecules, 298.15 K, machine-learned potential, ±0.2 kcal/mol)

### C5H10ClN3O3

isomer: enthalpy above the lowest of these (kcal/mol)
N/C(=N/O)[C@@H]1OCC[C@](N)(Cl)O1: 7.6
N/C(=N/O)[C@@H]1OCC[C@@](N)(Cl)O1: 6.3
N/C(=N\O)[C@@H]1OCC[C@](N)(Cl)O1: 2.0
N/C(=N\O)[C@@H]1OCC[C@@](N)(Cl)O1: 0.0

### C16H26N2O2

C(=N/[C@@H]1CC[C@@H]2OCCC[C@@H]2C1)/[C@@H]1C[C@@H]2NCO[C@H]2C1: 20.5
C(=N/[C@@H]1CC[C@H]2OCCC[C@@H]2C1)/[C@@H]1C[C@@H]2NCO[C@H]2C1: 19.0
C(=N/[C@@H]1CC[C@@H]2OCCC[C@H]2C1)/[C@@H]1C[C@H]2NCO[C@@H]2C1: 18.6
C(=N\[C@@H]1CC[C@H]2OCCC[C@@H]2C1)/[C@@H]1C[C@@H]2NCO[C@@H]2C1: 0.0

### C5H10BNO5

COC/C=N/OC(=O)CB(O)O: 0.1
COC/C=N\OC(=O)CB(O)O: 0.0